## Computed enthalpies of isomers of C10H18O2 (isolated molecules, 298.15 K, ±0.01 eV)

| isomer | enthalpy above the lowest of these (eV) |
| --- | --- |
| CC(=O)O[C@@H]1CC[C@@H](C(C)C)C1 | 0.000 |
| CC(=O)O[C@@H]1CC[C@H](C(C)C)C1 | 0.001 |